Calculated reaction enthalpies from bond strengths (isolated molecules, 298.15 K, bond dissociation enthalpies in kJ/mol, from a machine-learned potential, ±2 kJ/mol)

COCCSSC + chlorine (ClCl) -> CSSCCl + COCCl; broken C-C in COCCSSC 339, Cl-Cl in chlorine (ClCl) 242; formed C-Cl in CSSCCl 323, C-Cl in COCCl 349; ΔH 581 - 672 = -91 kJ/mol